# Calculated geometry (gas phase, Å, at the energy minimum)

27
C8H10N3O3PS2
P -1.40 -0.24 1.98
H 2.26 0.09 -3.51
H -3.00 1.13 3.12
O 0.41 3.04 0.36
C -3.08 0.29 2.44
N 3.75 -0.55 0.33
N 0.15 -2.44 -0.61
H 3.40 -1.08 -1.63
S 0.46 1.87 1.16
H -3.58 -0.53 2.97
C 0.88 0.33 -1.88
C 1.85 0.25 -0.76
H 1.38 -1.37 -3.04
C 3.04 -0.51 -0.78
H -3.68 0.58 1.57
C -1.91 -1.43 0.64
C 1.70 0.81 0.50
C 1.30 -0.29 -3.18
S 3.00 0.34 1.48
O -0.22 0.84 -1.74
H 0.54 -0.08 -3.93
N -0.94 1.08 0.97
H -2.48 -2.23 1.12
H -1.24 1.13 -0.00
H -2.56 -0.94 -0.08
C -0.77 -2.01 -0.06
O 0.74 1.93 2.56
SMILES: CC(=O)c1cnsc1S(=O)(=O)N[P@@](C)CC#N